Bond dissociation enthalpy by substituent (calculated, gas phase, 298.15 K, machine-learned potential, ±2 kJ/mol)

substituent: molecule | product | bond dissociation enthalpy (kJ/mol)
phenoxy: O=C(NOc1ccccc1)Nc1ccc(F)cc1 | O=[C]Nc1ccc(F)cc1 + [NH]Oc1ccccc1 | 323
vinyl: C=CNC(=O)Nc1ccc(F)cc1 | C=C[NH] + O=[C]Nc1ccc(F)cc1 | 338
propargyl: C#CCNC(=O)Nc1ccc(F)cc1 | C#CC[NH] + O=[C]Nc1ccc(F)cc1 | 391
chloromethyl: O=C(NCCl)Nc1ccc(F)cc1 | O=[C]Nc1ccc(F)cc1 + [NH]CCl | 393
cyanomethyl: N#CCNC(=O)Nc1ccc(F)cc1 | N#CC[NH] + O=[C]Nc1ccc(F)cc1 | 393
allyl: C=CCNC(=O)Nc1ccc(F)cc1 | C=CC[NH] + O=[C]Nc1ccc(F)cc1 | 394
benzyl: O=C(NCc1ccccc1)Nc1ccc(F)cc1 | O=[C]Nc1ccc(F)cc1 + [NH]Cc1ccccc1 | 396
H: NC(=O)Nc1ccc(F)cc1 | [NH2] + O=[C]Nc1ccc(F)cc1 | 403
trimethylsilyl: C[Si](C)(C)NC(=O)Nc1ccc(F)cc1 | C[Si](C)(C)[NH] + O=[C]Nc1ccc(F)cc1 | 437

methylthio: CSc1cccc(NC(C)=O)c1 | CSc1[c]c(NC(C)=O)ccc1 + [H] | 469
phenyl: CC(=O)Nc1cccc(-c2ccccc2)c1 | CC(=O)Nc1[c]c(-c2ccccc2)ccc1 + [H] | 471
H: CC(=O)Nc1ccccc1 (acetamidobenzene) | CC(=O)Nc1[c]cccc1 + [H] | 472
methylsulfinyl: CC(=O)Nc1cccc(S(C)=O)c1 | CC(=O)Nc1[c]c(S(C)=O)ccc1 + [H] | 472
methyl: CC(=O)Nc1cccc(C)c1 | CC(=O)Nc1[c]c(C)ccc1 + [H] | 473
acetoxy: CC(=O)Nc1cccc(OC(C)=O)c1 | CC(=O)Nc1[c]c(OC(C)=O)ccc1 + [H] | 474
hydroxymethyl: CC(=O)Nc1cccc(CO)c1 | CC(=O)Nc1[c]c(CO)ccc1 + [H] | 475
chloromethyl: CC(=O)Nc1cccc(CCl)c1 | CC(=O)Nc1[c]c(CCl)ccc1 + [H] | 475
carboxymethyl: CC(=O)Nc1cccc(CC(=O)O)c1 | CC(=O)Nc1[c]c(CC(=O)O)ccc1 + [H] | 475
2-oxopropyl: CC(=O)Cc1cccc(NC(C)=O)c1 | CC(=O)Cc1[c]c(NC(C)=O)ccc1 + [H] | 476
trifluoromethoxy: CC(=O)Nc1cccc(OC(F)(F)F)c1 | CC(=O)Nc1[c]c(OC(F)(F)F)ccc1 + [H] | 477
propynyl: CC#Cc1cccc(NC(C)=O)c1 | CC#Cc1[c]c(NC(C)=O)ccc1 + [H] | 477
formyl: CC(=O)Nc1cccc(C=O)c1 | CC(=O)Nc1[c]c(C=O)ccc1 + [H] | 478
methylsulfonyl: CC(=O)Nc1cccc(S(C)(=O)=O)c1 | CC(=O)Nc1[c]c(S(C)(=O)=O)ccc1 + [H] | 478
carboxy: CC(=O)Nc1cccc(C(=O)O)c1 | CC(=O)Nc1[c]c(C(=O)O)ccc1 + [H] | 479
nitro: CC(=O)Nc1cccc([N+](=O)[O-])c1 | CC(=O)Nc1[c]c([N+](=O)[O-])ccc1 + [H] | 485